**Deprotonation enthalpies of C=CCC1C(=O)NC(=O)C1Cc1ccccc1 (calculated, gas phase, 298.15 K, ±0.6 kcal/mol)**

ion formed	atom	deprotonation enthalpy (kcal/mol)
C=CCC1C(=O)[N-]C(=O)C1Cc1ccccc1	N	339.8
C=CC[C-]1C(=O)NC(=O)C1Cc1ccccc1	C	354.6
C=CCC1C(=O)NC(=O)[C-]1Cc1ccccc1	C	354.7